## Conformers (computed, gas phase, atoms numbered as in the SMILES, hydrogens last, ±0.1 kcal/mol)

### CC(C)C[C@@H](Cl)[C@H]1CO1

| conformer | shape | relative energy (kcal/mol) |
| --- | --- | --- |
| 1 | C1-C2-C4-C5 178°; C2-C4-C5-Cl6 59°; C4-C5-C7-C8 90° | 0.00 |
| 2 | C1-C2-C4-C5 -179°; C2-C4-C5-Cl6 66°; C4-C5-C7-C8 -22° | 0.24 |
| 3 | C1-C2-C4-C5 -64°; C2-C4-C5-Cl6 175°; C4-C5-C7-C8 96° | 0.64 |
| 4 | C1-C2-C4-C5 180°; C2-C4-C5-Cl6 59°; C4-C5-C7-C8 -140° | 0.73 |
| 5 | C1-C2-C4-C5 -62°; C2-C4-C5-Cl6 88°; C4-C5-C7-C8 -25° | 1.60 |

### CC(C)C[C@@H](Cl)CCO

| conformer | shape | relative energy (kcal/mol) |
| --- | --- | --- |
| 1 | C1-C2-C4-C5 -55°; C2-C4-C5-Cl6 176°; C4-C5-C7-C8 175°; C5-C7-C8-O9 -62°; C7-C8-O9-H24 171° | 0.00 |
| 2 | C1-C2-C4-C5 -180°; C2-C4-C5-Cl6 59°; C4-C5-C7-C8 176°; C5-C7-C8-O9 -173°; C7-C8-O9-H24 -172° | 0.57 |
| 3 | C1-C2-C4-C5 -56°; C2-C4-C5-Cl6 176°; C4-C5-C7-C8 172°; C5-C7-C8-O9 -62°; C7-C8-O9-H24 -72° | 0.90 |
| 4 | C1-C2-C4-C5 -179°; C2-C4-C5-Cl6 61°; C4-C5-C7-C8 -61°; C5-C7-C8-O9 -80°; C7-C8-O9-H24 54° | 1.23 |
| 5 | C1-C2-C4-C5 -64°; C2-C4-C5-Cl6 84°; C4-C5-C7-C8 175°; C5-C7-C8-O9 -62°; C7-C8-O9-H24 173° | 1.71 |

### CC(C)C[C@@H](Cl)CF

| conformer | shape | relative energy (kcal/mol) |
| --- | --- | --- |
| 1 | C1-C2-C4-C5 -179°; C2-C4-C5-Cl6 62°; C4-C5-C7-F8 64° | 0.00 |
| 2 | C1-C2-C4-C5 -179°; C2-C4-C5-Cl6 60°; C4-C5-C7-F8 -55° | 1.10 |
| 3 | C1-C2-C4-C5 -59°; C2-C4-C5-Cl6 179°; C4-C5-C7-F8 -50° | 1.57 |
| 4 | C1-C2-C4-C5 -70°; C2-C4-C5-Cl6 78°; C4-C5-C7-F8 64° | 2.46 |
| 5 | C1-C2-C4-C5 -173°; C2-C4-C5-Cl6 -80°; C4-C5-C7-F8 57° | 2.49 |

### CC(C)C[C@@H](Cl)[S@@](C)=O

| conformer | shape | relative energy (kcal/mol) |
| --- | --- | --- |
| 1 | C1-C2-C4-C5 56°; C2-C4-C5-Cl6 60°; C4-C5-S7-C8 -176° | 0.00 |
| 2 | C1-C2-C4-C5 -60°; C2-C4-C5-Cl6 90°; C4-C5-S7-C8 -58° | 0.85 |
| 3 | C1-C2-C4-C5 173°; C2-C4-C5-Cl6 86°; C4-C5-S7-C8 -179° | 2.39 |
| 4 | C1-C2-C4-C5 -174°; C2-C4-C5-Cl6 -78°; C4-C5-S7-C8 170° | 2.69 |

### C[C@@H](Cl)B(O)O

| conformer | shape | relative energy (kcal/mol) |
| --- | --- | --- |
| 1 | C1-C2-B4-O5 -123°; C2-B4-O5-H11 0°; C2-B4-O6-H12 180° | 0.00 |
| 2 | C1-C2-B4-O5 -117°; C2-B4-O5-H11 -2°; C2-B4-O6-H12 1° | 3.12 |

### C[C@@H](Cl)C1CC1

| conformer | shape | relative energy (kcal/mol) |
| --- | --- | --- |
| 1 | C1-C2-C4-C5 88° | 0.00 |
| 2 | C1-C2-C4-C5 -82° | 0.87 |
| 3 | C1-C2-C4-C5 30° | 1.48 |